## Computed conformers of C=C[C@H]1C[C@@H](Cl)C[C@](C(=O)O)(S(C)(=O)=O)C[C@@H](/C(Cl)=C\Cl)[C@@]1(O)F (isolated molecules, atoms numbered as in the SMILES, hydrogens last, machine-learned potential, ±0.004 eV)

| conformer | shape | energy above the lowest (eV) |
| --- | --- | --- |
| 1 | C1-C2-C3-C4 129°; C7-C8-C9-O10 -43°; C8-C9-O11-H34 176°; C7-C8-S12-C13 44°; C16-C17-C18-Cl19 45° | 0.000 |
| 2 | C1-C2-C3-C4 -22°; C7-C8-C9-O10 125°; C8-C9-O11-H34 176°; C7-C8-S12-C13 160°; C16-C17-C18-Cl19 46° | 0.045 |
| 3 | C1-C2-C3-C4 -46°; C7-C8-C9-O10 -71°; C8-C9-O11-H34 -176°; C7-C8-S12-C13 160°; C16-C17-C18-Cl19 49° | 0.142 |
| 4 | C1-C2-C3-C4 -6°; C7-C8-C9-O10 13°; C8-C9-O11-H34 17°; C7-C8-S12-C13 53°; C16-C17-C18-Cl19 50°; hydrogen bond O11-H···O15 1.77 Å | 0.148 |
| 5 | C1-C2-C3-C4 127°; C7-C8-C9-O10 -62°; C8-C9-O11-H34 -179°; C7-C8-S12-C13 -79°; C16-C17-C18-Cl19 47° | 0.153 |